A distorted molecule: calculated positions (Å), relaxed positions (Å), forces (kJ/mol/Å, ±0.9) and work on the way back, half of force times distance (kJ/mol); atoms in the order of the SMILES, hydrogens last

CC(C)/C=C\Cc1ccc(C#N)cc1

{"atoms": ["C", "C", "C", "C", "C", "C", "C", "C", "C", "C", "C", "N", "C", "C", "H", "H", "H", "H", "H", "H", "H", "H", "H", "H", "H", "H", "H", "H", "H"],
 "positions": [[1.422, -3.617, -0.902], [1.11, -2.345, -0.114], [1.694, -2.435, 1.295], [-0.373, -2.136, -0.041], [-1.092, -1.139, -0.565], [-0.78, 0.056, -1.304], [-0.698, 1.332, -0.611], [-0.159, 1.463, 0.672], [-0.249, 2.659, 1.363], [-0.895, 3.75, 0.776], [-0.994, 4.991, 1.489], [-1.072, 5.992, 2.067], [-1.443, 3.633, -0.5], [-1.34, 2.428, -1.182], [2.496, -3.801, -0.931], [1.057, -3.545, -1.925], [0.945, -4.479, -0.434], [1.576, -1.501, -0.624], [1.512, -1.522, 1.862], [2.77, -2.606, 1.257], [1.241, -3.265, 1.842], [-0.91, -2.902, 0.512], [-2.163, -1.14, -0.397], [-1.123, 0.103, -2.295], [0.476, -0.131, -1.621], [0.326, 0.612, 1.131], [0.171, 2.757, 2.354], [-1.946, 4.478, -0.947], [-1.766, 2.339, -2.173]],
 "relaxed_positions": [[1.422, -3.617, -0.902], [1.11, -2.345, -0.114], [1.694, -2.435, 1.295], [-0.373, -2.136, -0.041], [-1.092, -1.139, -0.565], [-0.57, 0.025, -1.357], [-0.698, 1.332, -0.611], [-0.159, 1.463, 0.672], [-0.249, 2.659, 1.363], [-0.895, 3.75, 0.776], [-0.994, 4.991, 1.489], [-1.072, 5.992, 2.067], [-1.443, 3.633, -0.5], [-1.34, 2.428, -1.182], [2.496, -3.801, -0.931], [1.057, -3.545, -1.925], [0.945, -4.479, -0.434], [1.576, -1.501, -0.624], [1.512, -1.522, 1.862], [2.77, -2.606, 1.257], [1.241, -3.265, 1.842], [-0.91, -2.902, 0.512], [-2.163, -1.14, -0.397], [-1.123, 0.103, -2.295], [0.476, -0.131, -1.621], [0.326, 0.612, 1.131], [0.171, 2.757, 2.354], [-1.946, 4.478, -0.947], [-1.766, 2.339, -2.173]],
 "forces": [[1.5, 0.4, -0.5], [0.6, 0.4, 1.2], [0.7, -0.6, 3.0], [25.7, 22.1, -17.3], [-188.8, -79.5, 95.2], [701.6, -86.3, -136.9], [-124.2, 97.3, 67.1], [6.6, -8.9, -1.9], [8.1, 2.0, -4.7], [-0.6, 8.0, 4.1], [-1.1, -11.5, -4.3], [-0.4, 7.3, 3.6], [10.2, 2.2, -10.6], [5.1, 36.9, 7.1], [-2.0, 0.6, 0.4], [-0.7, 0.0, -0.2], [0.1, -1.0, 0.4], [-0.6, 3.8, -2.9], [0.0, -1.4, -0.8], [-1.9, 0.5, -0.2], [0.8, 1.2, -0.8], [-3.4, 3.2, -6.2], [-22.2, -55.5, 35.9], [-125.1, 16.6, -98.8], [-280.5, 48.0, 62.6], [-3.1, -3.2, 2.7], [-0.7, -1.4, -2.4], [-0.1, 0.9, 0.5], [-5.4, -1.9, 5.0]],
 "work": [[0.0], [0.0], [0.0], [0.0], [0.0], [78.6], [0.0], [0.0], [0.0], [0.0], [0.0], [0.0], [0.0], [0.0], [0.0], [0.0], [0.0], [0.0], [0.0], [0.0], [0.0], [0.0], [0.0], [0.0], [0.0], [0.0], [0.0], [0.0], [0.0]]}

Sum of the work: 78.6 kJ/mol. Energy above the relaxed shape: 92.9 kJ/mol